Distorted molecules: calculated positions (Å), displacements from the relaxed shape (Å), forces (eV/Å, ±0.009) and work on the way back, half of force times distance (eV); atoms in the order of the SMILES, hydrogens last

## CC(=O)C/C=C/[C@H](O)[C@@H]1CO1

23
positions, displacements, forces, work
C -2.266 -2.091 2.947 0.000 0.000 0.000 0.464 -0.575 -0.723 0.000
C -1.169 -1.828 1.949 0.000 0.000 0.000 2.167 -4.838 -4.602 0.000
O -0.692 -2.923 0.925 0.111 -0.253 -0.236 -2.766 6.343 5.956 1.659
C -0.540 -0.446 1.994 0.000 0.000 0.000 0.118 -0.898 -0.541 0.000
C 0.467 -0.226 0.915 0.000 0.000 0.000 0.127 0.050 -0.075 0.000
C 0.391 0.749 0.012 0.000 0.000 0.000 -0.051 0.017 0.056 0.000
C 1.384 0.931 -1.095 0.000 0.000 0.000 0.037 0.009 -0.054 0.000
O 1.958 2.225 -1.079 0.000 0.000 0.000 0.003 -0.005 0.030 0.000
C 0.722 0.672 -2.433 0.000 0.000 0.000 -0.009 -0.035 0.022 0.000
C 1.215 1.288 -3.659 0.000 0.000 0.000 0.008 0.004 0.031 0.000
O 0.058 1.816 -2.983 0.000 0.000 0.000 0.000 0.017 -0.004 0.000
H -3.091 -1.397 2.784 0.000 0.000 0.000 0.031 0.032 -0.093 0.000
H -2.618 -3.113 2.845 0.000 0.000 0.000 -0.049 0.019 0.057 0.000
H -1.900 -1.922 3.961 0.000 0.000 0.000 0.096 0.004 -0.045 0.000
H -1.334 0.302 1.949 0.000 0.000 0.000 -0.091 -0.055 -0.025 0.000
H -0.081 -0.340 2.984 0.000 0.000 0.000 -0.010 -0.082 0.026 0.000
H 1.290 -0.930 0.870 0.000 0.000 0.000 -0.043 -0.011 0.024 0.000
H -0.434 1.455 0.034 0.000 0.000 0.000 -0.006 0.003 -0.012 0.000
H 2.204 0.222 -0.965 0.000 0.000 0.000 -0.022 0.005 -0.001 0.000
H 1.304 2.811 -1.476 0.000 0.000 0.000 -0.001 -0.004 -0.005 0.000
H 0.154 -0.249 -2.500 0.000 0.000 0.000 0.008 0.006 -0.001 0.000
H 0.999 0.820 -4.609 0.000 0.000 0.000 -0.001 -0.008 -0.018 0.000
H 2.091 1.919 -3.609 0.000 0.000 0.000 -0.011 0.002 -0.005 0.000

Sum of the work: 1.659 eV. Energy above the relaxed shape: 2.486 eV

## C#C[C@H]1CN1c1ccc(N)cc1

22
positions, displacements, forces, work
C 2.986 -0.645 -1.080 0.000 0.000 0.000 0.034 -0.004 0.032 0.000
C 2.019 -0.487 -1.781 0.000 0.000 0.000 -0.044 -0.010 -0.028 0.000
C 0.863 -0.271 -2.614 0.000 0.000 0.000 -0.019 0.037 -0.014 0.000
C -0.257 -1.254 -2.556 0.000 0.000 0.000 -0.436 2.735 -2.423 0.000
N -0.435 0.074 -2.006 0.000 0.000 0.000 0.008 0.102 -0.014 0.000
C -0.521 0.219 -0.598 0.000 0.000 0.000 0.010 -0.034 -0.046 0.000
C 0.112 1.293 0.023 0.000 0.000 0.000 -0.003 0.018 0.051 0.000
C -0.026 1.499 1.387 0.000 0.000 0.000 -0.002 -0.022 -0.059 0.000
C -0.806 0.640 2.164 0.000 0.000 0.000 0.000 0.004 0.019 0.000
N -0.995 0.889 3.531 0.000 0.000 0.000 0.008 0.014 0.015 0.000
C -1.445 -0.427 1.538 0.000 0.000 0.000 -0.005 -0.016 -0.041 0.000
C -1.301 -0.637 0.170 0.000 0.000 0.000 -0.007 -0.007 0.052 0.000
H 3.833 -0.795 -0.457 0.000 0.000 0.000 -0.007 0.006 -0.012 0.000
H 1.054 0.247 -3.543 0.000 0.000 0.000 -0.001 -0.003 0.001 0.000
H -0.139 -2.006 -1.913 -0.011 0.065 -0.056 0.448 -2.893 2.491 0.166
H -0.821 -1.473 -3.452 0.000 0.000 0.000 0.012 0.060 -0.025 0.000
H 0.717 1.966 -0.568 0.000 0.000 0.000 0.006 0.004 -0.008 0.000
H 0.473 2.338 1.855 0.000 0.000 0.000 0.006 0.015 0.012 0.000
H -0.236 1.395 3.956 0.000 0.000 0.000 -0.002 0.000 0.000 0.000
H -1.209 0.063 4.065 0.000 0.000 0.000 -0.006 -0.008 -0.001 0.000
H -2.064 -1.097 2.120 0.000 0.000 0.000 -0.001 0.002 0.001 0.000
H -1.810 -1.469 -0.299 0.000 0.000 0.000 0.001 0.001 -0.004 0.000

Sum of the work: 0.166 eV. Energy above the relaxed shape: 0.153 eV

## CS(=O)(=O)CO/C=C/c1cccs1

23
positions, displacements, forces, work
C 2.191 1.779 2.494 0.018 -0.129 0.004 -4.494 8.104 -5.558 0.574
S 2.840 0.604 1.706 0.047 0.108 0.069 -13.030 -11.734 -6.337 1.158
O 4.140 0.410 1.728 -0.076 -0.020 -0.067 11.524 -0.267 1.098 0.472
O 1.958 -0.697 1.984 -0.012 -0.070 0.006 2.682 4.514 0.100 0.174
C 2.379 0.808 -0.189 -0.115 -0.090 -0.099 0.132 8.771 6.621 0.730
O 1.002 1.210 -0.269 -0.154 -0.002 0.076 3.514 -0.327 -0.647 0.295
C 0.410 0.124 -0.765 0.098 -0.013 -0.267 -4.723 -4.927 3.741 0.699
C -0.993 0.249 -0.867 -0.067 -0.082 0.088 3.050 3.939 -2.025 0.353
C -1.943 -0.709 -1.306 -0.026 0.006 -0.185 1.581 -1.315 2.827 0.286
C -3.195 -0.547 -1.687 -0.046 0.031 0.024 -2.752 -1.152 -3.427 -0.004
C -3.994 -2.026 -1.801 -0.099 -0.240 -0.066 0.870 9.248 -1.171 1.114
C -3.188 -2.693 -1.105 0.034 0.130 0.054 -2.039 -9.078 1.490 0.585
S -1.685 -2.529 -0.552 -0.002 -0.192 0.028 1.806 3.641 -0.578 0.359
H 2.313 1.680 3.409 0.029 -0.006 -0.140 0.405 -1.325 8.636 0.595
H 1.134 2.081 2.129 0.008 0.042 -0.104 1.529 -1.327 0.834 0.065
H 2.715 2.710 2.283 -0.050 -0.068 0.065 0.509 0.141 -0.269 0.026
H 2.725 0.008 -0.640 -0.125 -0.022 0.007 1.362 -3.747 -2.367 0.052
H 3.052 1.760 -0.119 -0.047 -0.009 0.212 -1.085 -1.381 -1.952 0.175
H 0.694 -0.988 -0.032 -0.015 -0.164 0.164 -0.219 2.992 -2.696 0.465
H -1.146 1.462 -0.988 0.085 0.127 0.234 -0.594 -3.054 0.219 0.194
H -3.492 0.381 -2.284 0.004 0.020 -0.167 0.223 -1.251 1.264 0.118
H -4.997 -1.983 -2.093 -0.113 -0.103 0.064 -1.003 -0.802 -0.297 -0.088
H -3.601 -3.733 -1.013 -0.055 0.109 0.023 0.756 0.335 0.493 -0.003

Sum of the work: 8.393 eV. Energy above the relaxed shape: 8.986 eV

## C#C/C=C/C=C\OC

16
positions, displacements, forces, work
C 1.328 2.885 -3.209 0.032 0.013 -0.089 -5.317 -6.422 3.724 0.293
C 0.591 1.989 -2.654 -0.007 -0.018 -0.011 5.014 6.196 -3.614 0.053
C -0.196 1.018 -2.137 0.035 0.034 -0.031 -2.349 -1.876 -1.247 0.054
C -0.064 0.457 -0.969 0.010 -0.023 -0.102 0.209 -1.221 4.675 0.223
C -0.873 -0.593 -0.295 0.035 -0.022 0.039 -1.881 0.504 -4.330 0.123
C -0.744 -1.048 0.948 0.023 0.037 0.050 -0.447 0.578 -2.189 0.049
O 0.166 -0.564 1.756 0.004 0.062 -0.011 0.673 -1.064 3.016 0.048
C 0.274 -1.421 2.960 -0.043 0.009 0.034 2.203 1.208 -1.297 0.064
H 1.932 3.611 -3.528 0.016 -0.016 0.005 1.881 2.287 -1.099 0.006
H -0.987 0.587 -2.732 0.030 -0.017 0.015 -0.150 0.178 -0.596 0.008
H 0.628 0.879 -0.260 -0.085 0.013 -0.028 0.667 0.170 -0.089 0.026
H -1.744 -0.978 -1.000 -0.049 -0.001 -0.048 1.769 0.410 1.891 0.089
H -1.406 -1.807 1.235 0.000 0.075 -0.025 -0.680 -0.987 0.935 0.049
H 0.983 -0.912 3.584 -0.026 -0.005 0.006 0.051 0.469 0.438 0.001
H -0.616 -1.602 3.484 0.022 -0.046 0.044 -1.479 0.071 0.278 0.012
H 0.775 -2.344 2.722 0.050 0.063 0.054 -0.164 -0.501 -0.494 0.033

Sum of the work: 1.131 eV. Energy above the relaxed shape: 1.159 eV